Conformers, calculated (isolated molecules, atoms numbered as in the SMILES, hydrogens last, ±0.1 kcal/mol):

O/N=C/NNCCc1ccc(F)s1

conformer	shape	ΔE (kcal/mol)
1	H14-O1-N2-C3 -179°; N2-C3-N4-N5 13°; C3-N4-N5-C6 -91°; N4-N5-C6-C7 -75°; N5-C6-C7-C8 179°	0.00
2	H14-O1-N2-C3 -179°; N2-C3-N4-N5 12°; C3-N4-N5-C6 -90°; N4-N5-C6-C7 -77°; N5-C6-C7-C8 178°	0.01
3	H14-O1-N2-C3 -178°; N2-C3-N4-N5 12°; C3-N4-N5-C6 -90°; N4-N5-C6-C7 174°; N5-C6-C7-C8 178°	0.38
4	H14-O1-N2-C3 178°; N2-C3-N4-N5 139°; C3-N4-N5-C6 -88°; N4-N5-C6-C7 -176°; N5-C6-C7-C8 62°	0.73

CC(=O)CN(C=O)C[Si](C)(C)C

conformer	shape	ΔE (kcal/mol)
1	C1-C2-C4-N5 142°; C2-C4-N5-C6 -63°; C4-N5-C6-O7 2°; C4-N5-C8-Si9 -74°; N5-C8-Si9-C10 -57°	0.00
2	C1-C2-C4-N5 -37°; C2-C4-N5-C6 105°; C4-N5-C6-O7 -175°; C4-N5-C8-Si9 -95°; N5-C8-Si9-C10 -179°	0.48
3	C1-C2-C4-N5 -169°; C2-C4-N5-C6 84°; C4-N5-C6-O7 8°; C4-N5-C8-Si9 -86°; N5-C8-Si9-C10 179°	0.85
4	C1-C2-C4-N5 -172°; C2-C4-N5-C6 -98°; C4-N5-C6-O7 175°; C4-N5-C8-Si9 96°; N5-C8-Si9-C10 -179°	1.19
5	C1-C2-C4-N5 -164°; C2-C4-N5-C6 -81°; C4-N5-C6-O7 175°; C4-N5-C8-Si9 -84°; N5-C8-Si9-C10 74°	1.20